## Computed bond dissociation enthalpies (isolated molecules, 298.15 K, some bonds left out, from a machine-learned potential, ±1.9 kJ/mol)

### Cc1c[nH]c(F)n1

| bond | radicals formed | bond dissociation enthalpy (kJ/mol) |
| --- | --- | --- |
| C-F | Cc1c[nH][c]n1 + [F] (fluorine atom) | 541.3 |
| C-H | Cc1[c][nH]c(F)n1 + [H] (hydrogen atom) | 505.3 |
| C-C | [CH3] (methyl radical) + Fc1n[c]c[nH]1 | 463.3 |
| C-H | [CH2]c1c[nH]c(F)n1 + [H] (hydrogen atom) | 378.3 |

### Cc1c[nH]c(N)n1

| bond | radicals formed | bond dissociation enthalpy (kJ/mol) |
| --- | --- | --- |
| C-H | Cc1[c][nH]c(N)n1 + [H] (hydrogen atom) | 501.4 |
| C-C | [CH3] (methyl radical) + Nc1n[c]c[nH]1 | 459.6 |
| C-N | Cc1c[nH][c]n1 + [NH2] (amino radical) | 459.1 |
| C-H | [CH2]c1c[nH]c(N)n1 + [H] (hydrogen atom) | 375.2 |
| N-H | Cc1c[nH]c([NH])n1 + [H] (hydrogen atom) | 347.0 |
| N-H | CC1=C[N]C(N)=N1 + [H] (hydrogen atom) | 329.6 |

### Cc1c[nH]c(S(C)(=O)=O)n1

| bond | radicals formed | bond dissociation enthalpy (kJ/mol) |
| --- | --- | --- |
| C-H | Cc1[c][nH]c(S(C)(=O)=O)n1 + [H] (hydrogen atom) | 505.1 |
| C-C | [CH3] (methyl radical) + CS(=O)(=O)c1n[c]c[nH]1 | 462.4 |
| C-H | [CH2]S(=O)(=O)c1nc(C)c[nH]1 + [H] (hydrogen atom) | 437.6 |
| N-H | CC1=C[N]C(S(C)(=O)=O)=N1 + [H] (hydrogen atom) | 410.5 |
| C-H | [CH2]c1c[nH]c(S(C)(=O)=O)n1 + [H] (hydrogen atom) | 384.4 |
| C-S | Cc1c[nH][c]n1 + C[S](=O)=O | 356.9 |
| C-S | Cc1c[nH]c([S](=O)=O)n1 + [CH3] (methyl radical) | 309.7 |

### Cc1c[nH]cn1

| bond | radicals formed | bond dissociation enthalpy (kJ/mol) |
| --- | --- | --- |
| C-H | Cc1[c][nH]cn1 + [H] (hydrogen atom) | 503.1 |
| C-H | Cc1c[nH][c]n1 + [H] (hydrogen atom) | 487.5 |
| C-C | [CH3] (methyl radical) + [c]1c[nH]cn1 | 458.0 |
| C-H | [CH2]c1c[nH]cn1 + [H] (hydrogen atom) | 381.0 |

### Cc1nc(C(C)(C)C)c[nH]1

| bond | radicals formed | bond dissociation enthalpy (kJ/mol) |
| --- | --- | --- |
| C-H | Cc1nc(C(C)(C)C)[c][nH]1 + [H] (hydrogen atom) | 501.2 |
| C-C | [CH3] (methyl radical) + CC(C)(C)c1c[nH][c]n1 | 457.7 |
| C-C | Cc1n[c]c[nH]1 + C[C](C)C (tert-butyl radical) | 446.5 |
| C-H | [CH2]C(C)(C)c1c[nH]c(C)n1 + [H] (hydrogen atom) | 429.6 |
| N-H | CC1=NC(C(C)(C)C)=C[N]1 + [H] (hydrogen atom) | 382.8 |
| C-H | [CH2]c1nc(C(C)(C)C)c[nH]1 + [H] (hydrogen atom) | 374.8 |
| C-C | C[C](C)c1c[nH]c(C)n1 + [CH3] (methyl radical) | 323.2 |

### Cc1nc(C=O)c[nH]1

| bond | radicals formed | bond dissociation enthalpy (kJ/mol) |
| --- | --- | --- |
| C-H | Cc1nc(C=O)[c][nH]1 + [H] (hydrogen atom) | 507.8 |
| C-C | [CH3] (methyl radical) + O=Cc1c[nH][c]n1 | 463.2 |
| C-C | Cc1n[c]c[nH]1 + [CH]=O (formyl radical) | 441.9 |
| N-H | CC1=NC(C=O)=C[N]1 + [H] (hydrogen atom) | 399.2 |
| C-H | Cc1nc([C]=O)c[nH]1 + [H] (hydrogen atom) | 385.3 |
| C-H | [CH2]c1nc(C=O)c[nH]1 + [H] (hydrogen atom) | 379.6 |